**Torsional profiles (calculated, gas phase, the rest relaxed at each angle, atoms numbered as in the SMILES, hydrogens last, from a machine-learned potential, ±0.4 kJ/mol)**

C#C/C=C/C=C/c1ccco1

C3-C4-C5-C6 angle (degrees): torsional energy (kJ/mol)
-165: 2.0
-150: 7.9
-135: 16.9
-120: 26.7
-105: 32.9
-90: 32.1
-75: 27.1
-60: 21.1
-45: 16.3
-30: 14.2
-15: 14.3
0: 14.8
15: 14.3
30: 14.2
45: 16.3
60: 21.1
75: 27.1
90: 32.1
105: 32.9
120: 26.7
135: 16.9
150: 7.9
165: 2.0
180: 0.0

Nc1nc(=O)[nH]cc1[N+](=O)[O-]

C7-C8-N9-O10 angle (degrees): torsional energy (kJ/mol)
-165: 1.5
-150: 6.1
-135: 14.1
-120: 24.7
-105: 35.9
-90: 42.4
-75: 35.2
-60: 24.9
-45: 14.6
-30: 6.4
-15: 1.6
0: 0.0
15: 1.6
30: 6.4
45: 14.6
60: 24.9
75: 35.2
90: 42.4
105: 35.9
120: 24.7
135: 14.1
150: 6.1
165: 1.5
180: 0.0

C#C[C@@H](C)CN

C2-C3-C5-N6 angle (degrees): torsional energy (kJ/mol)
-165: 9.0
-150: 17.0
-135: 25.1
-120: 28.2
-105: 23.9
-90: 16.3
-75: 10.7
-60: 10.2
-45: 15.0
-30: 21.9
-15: 27.3
0: 27.6
15: 21.5
30: 11.9
45: 3.6
60: 0.0
75: 2.2
90: 8.6
105: 15.3
120: 17.9
135: 14.7
150: 8.6
165: 4.2
180: 4.3